Computed molecules in contact (gas phase, best geometry found, against the relaxed molecules far apart, ±0.004 eV)

pair	energy gained on contact (eV)
CN(C)C=O (N,N-dimethylformamide) with N#Cc1ccccc1 (benzonitrile)	0.330